Calculated electron affinities of radicals (isolated molecules, 298.15 K, ±0.6 kcal/mol):

radical	anion	electron affinity (kcal/mol)
COCOC1(S(C)(=O)=O)CCC(C)(O)C1[NH]	COCOC1(S(C)(=O)=O)CCC(C)(O)C1[NH-]	49.5
[CH2]S(=O)(=O)C1(OCOC)CCC(C)(O)C1N	[CH2-]S(=O)(=O)C1(OCOC)CCC(C)(O)C1N	59.5
COCOCc1snc(C#N)c1C=N[O]	COCOCc1snc(C#N)c1C=N[O-]	61.4
COCOC1(S(C)(=O)=O)CCC(C)([O])C1N	COCOC1(S(C)(=O)=O)CCC(C)([O-])C1N	61.4